# Bond lengths and angles, computed (isolated molecules, atoms numbered as in the SMILES, hydrogens last)

## C=CC[C@@H]1NC(=O)[C@H]1c1ccc(Cl)cc1

{"bond": "C1=C2", "length_angstrom": 1.333}
{"bond": "C2-C3", "length_angstrom": 1.497}
{"bond": "C3-C4", "length_angstrom": 1.519}
{"bond": "C4-N5", "length_angstrom": 1.466}
{"bond": "N5-C6", "length_angstrom": 1.368}
{"bond": "C6=O7", "length_angstrom": 1.200}
{"bond": "C6-C8", "length_angstrom": 1.549}
{"bond": "C8-C9", "length_angstrom": 1.495}
{"bond": "C9:C10", "length_angstrom": 1.397}
{"bond": "C10:C11", "length_angstrom": 1.387}
{"bond": "C11:C12", "length_angstrom": 1.390}
{"bond": "C12-Cl13", "length_angstrom": 1.731}
{"bond": "C12:C14", "length_angstrom": 1.386}
{"bond": "C14:C15", "length_angstrom": 1.391}
{"bond": "C8-C4", "length_angstrom": 1.558}
{"bond": "C15:C9", "length_angstrom": 1.392}
{"bond": "C1-H16", "length_angstrom": 1.082}
{"bond": "C1-H17", "length_angstrom": 1.080}
{"bond": "C2-H18", "length_angstrom": 1.085}
{"bond": "C3-H19", "length_angstrom": 1.093}
{"bond": "C3-H20", "length_angstrom": 1.092}
{"bond": "C4-H21", "length_angstrom": 1.092}
{"bond": "N5-H22", "length_angstrom": 1.007}
{"bond": "C8-H23", "length_angstrom": 1.090}
{"bond": "C10-H24", "length_angstrom": 1.083}
{"bond": "C11-H25", "length_angstrom": 1.080}
{"bond": "C14-H26", "length_angstrom": 1.080}
{"bond": "C15-H27", "length_angstrom": 1.082}

{"angle": "C1-C2-C3", "value_degrees": 124.0}
{"angle": "C2-C3-C4", "value_degrees": 111.0}
{"angle": "C3-C4-N5", "value_degrees": 114.5}
{"angle": "C3-C4-C8", "value_degrees": 116.5}
{"angle": "N5-C4-C8", "value_degrees": 87.6}
{"angle": "C4-N5-C6", "value_degrees": 95.7}
{"angle": "N5-C6-O7", "value_degrees": 133.2}
{"angle": "N5-C6-C8", "value_degrees": 91.4}
{"angle": "O7-C6-C8", "value_degrees": 135.4}
{"angle": "C6-C8-C9", "value_degrees": 116.4}
{"angle": "C6-C8-C4", "value_degrees": 85.2}
{"angle": "C9-C8-C4", "value_degrees": 118.1}
{"angle": "C8-C9-C10", "value_degrees": 120.5}
{"angle": "C8-C9-C15", "value_degrees": 120.8}

## ClCCO[C@@H]1CN1

{"bond": "Cl1-C2", "length_angstrom": 1.781}
{"bond": "C2-C3", "length_angstrom": 1.509}
{"bond": "C3-O4", "length_angstrom": 1.418}
{"bond": "O4-C5", "length_angstrom": 1.381}
{"bond": "C5-C6", "length_angstrom": 1.464}
{"bond": "C6-N7", "length_angstrom": 1.482}
{"bond": "N7-C5", "length_angstrom": 1.455}
{"bond": "C2-H8", "length_angstrom": 1.085}
{"bond": "C2-H9", "length_angstrom": 1.085}
{"bond": "C3-H10", "length_angstrom": 1.094}
{"bond": "C3-H11", "length_angstrom": 1.092}
{"bond": "C5-H12", "length_angstrom": 1.086}
{"bond": "C6-H13", "length_angstrom": 1.079}
{"bond": "C6-H14", "length_angstrom": 1.080}
{"bond": "N7-H15", "length_angstrom": 1.013}

{"angle": "Cl1-C2-C3", "value_degrees": 109.4}
{"angle": "C2-C3-O4", "value_degrees": 106.4}
{"angle": "C3-O4-C5", "value_degrees": 111.7}
{"angle": "O4-C5-C6", "value_degrees": 117.9}
{"angle": "O4-C5-N7", "value_degrees": 115.7}
{"angle": "C6-C5-N7", "value_degrees": 61.0}
{"angle": "C5-C6-N7", "value_degrees": 59.2}
{"angle": "C6-N7-C5", "value_degrees": 59.8}

## C#C/C=C\O[C@@H](C=C)C(F)(F)F

{"bond": "C1#C2", "length_angstrom": 1.207}
{"bond": "C2-C3", "length_angstrom": 1.420}
{"bond": "C3=C4", "length_angstrom": 1.338}
{"bond": "C4-O5", "length_angstrom": 1.357}
{"bond": "O5-C6", "length_angstrom": 1.406}
{"bond": "C6-C7", "length_angstrom": 1.499}
{"bond": "C7=C8", "length_angstrom": 1.329}
{"bond": "C6-C9", "length_angstrom": 1.528}
{"bond": "C9-F10", "length_angstrom": 1.326}
{"bond": "C9-F11", "length_angstrom": 1.337}
{"bond": "C9-F12", "length_angstrom": 1.339}
{"bond": "C1-H13", "length_angstrom": 1.061}
{"bond": "C3-H14", "length_angstrom": 1.079}
{"bond": "C4-H15", "length_angstrom": 1.082}
{"bond": "C6-H16", "length_angstrom": 1.095}
{"bond": "C7-H17", "length_angstrom": 1.082}
{"bond": "C8-H18", "length_angstrom": 1.079}
{"bond": "C8-H19", "length_angstrom": 1.079}

{"angle": "C1-C2-C3", "value_degrees": 179.3}
{"angle": "C2-C3-C4", "value_degrees": 123.4}
{"angle": "C3-C4-O5", "value_degrees": 121.2}
{"angle": "C4-O5-C6", "value_degrees": 116.8}
{"angle": "O5-C6-C7", "value_degrees": 110.1}
{"angle": "O5-C6-C9", "value_degrees": 109.2}
{"angle": "C7-C6-C9", "value_degrees": 110.9}
{"angle": "C6-C7-C8", "value_degrees": 123.4}
{"angle": "C6-C9-F10", "value_degrees": 112.4}
{"angle": "C6-C9-F11", "value_degrees": 110.8}
{"angle": "C6-C9-F12", "value_degrees": 110.0}
{"angle": "F10-C9-F11", "value_degrees": 107.8}
{"angle": "F10-C9-F12", "value_degrees": 108.2}
{"angle": "F11-C9-F12", "value_degrees": 107.5}